Geometry and vibrations, calculated (isolated molecules, Å, at the energy minimum)

O=C(O)c1ccc(-c2ccc(F)cc2)cc1, C13H9FO2:

25
O=C(O)c1ccc(-c2ccc(F)cc2)cc1
C 3.1748 -2.7377 0.5516
C -2.0755 1.8771 -0.3456
H 1.8210 -0.0354 2.0225
H -1.3965 -1.4221 -0.6803
C 1.1110 -0.9221 0.1996
H 3.6757 -1.6604 2.3259
C 1.3127 -1.9601 -0.7137
C 1.9737 -0.8192 1.2938
C -0.8408 2.3074 0.1368
O -4.2990 2.3582 -0.9807
H -0.7066 3.3558 0.3595
C -1.2335 -0.3743 -0.4688
O -3.0282 4.0608 -0.2771
F 4.1740 -3.6169 0.7220
H -3.2283 0.1966 -1.0147
H 2.5162 -3.6719 -1.2522
H 0.6704 -2.0413 -1.5794
C 3.0099 -1.7254 1.4788
H -4.9148 3.0980 -1.0503
C 0.1907 1.3995 0.3118
C 2.3453 -2.8735 -0.5461
C -2.2693 0.5310 -0.6492
H 1.1536 1.7451 0.6612
C -3.1464 2.8856 -0.5177
C 0.0099 0.0452 0.0121

Harmonic vibrations (cm^-1): 44, 50, 73, 79, 138, 195, 228, 244, 337, 393, 415, 425, 432, 439, 496, 521, 548, 594, 602, 638, 649, 686, 718, 734, 788, 793, 831, 842, 850, 862, 883, 962, 980, 989, 1002, 1026, 1036, 1044, 1113, 1115, 1131, 1179, 1196, 1225, 1270, 1292, 1317, 1319, 1333, 1341, 1393, 1424, 1454, 1538, 1567, 1612, 1641, 1658, 1661, 1797, 3188, 3189, 3194, 3194, 3214, 3219, 3220, 3220, 3779
Zero-point energy: 118.0 kcal/mol
Entropy at 298.15 K (vibrations below 60 cm^-1 counted as 60): 471.7 J/(mol K)
Rotational constants (GHz): 2.326, 0.197, 0.185

C=C[C@H](S/C=C\S)[N+](=O)[O-], C5H7NO2S2:

17
C=C[C@H](S/C=C\S)[N+](=O)[O-]
N -0.0948 -0.1375 1.3872
C -0.2596 -0.7330 -0.0013
S 0.4040 0.4057 -1.2350
C 0.4747 -2.0297 -0.0664
O 1.0367 0.0972 1.7730
H 1.9511 2.0576 0.0838
S 1.4565 3.2935 0.2511
H -1.3322 -0.8532 -0.1191
O -1.1202 0.0530 2.0189
C -0.1310 2.9385 -0.3541
C -0.1249 -3.1664 -0.4107
H 1.5296 -1.9886 0.1710
H 0.4300 -4.0907 -0.4676
H -1.1795 -3.1993 -0.6473
H -1.6332 1.7651 -1.2239
C -0.5988 1.8108 -0.9117
H -0.8084 3.7769 -0.2479

Harmonic vibrations (cm^-1): 26, 44, 48, 73, 117, 177, 230, 244, 270, 338, 380, 452, 472, 531, 602, 688, 694, 719, 753, 816, 857, 910, 945, 963, 975, 982, 1015, 1166, 1210, 1236, 1277, 1314, 1348, 1382, 1461, 1587, 1618, 1690, 2671, 3132, 3155, 3169, 3188, 3190, 3251
Zero-point energy: 73.4 kcal/mol
Entropy at 298.15 K (vibrations below 60 cm^-1 counted as 60): 450.0 J/(mol K)
Rotational constants (GHz): 1.669, 0.643, 0.566